## Bond lengths and angles, calculated (gas phase, atoms numbered as in the SMILES, hydrogens last)

### CP(C)[C@@H]1CC[C@H](c2ccc(C#N)cc2)C1=O

bond     length (Å)
C1-P2    1.831
P2-C3    1.836
P2-C4    1.869
C4-C5    1.533
C5-C6    1.533
C6-C7    1.532
C7-C8    1.500
C8:C9    1.393
C9:C10   1.389
C10:C11  1.394
C11-C12  1.434
C12#N13  1.158
C11:C14  1.397
C14:C15  1.385
C7-C16   1.536
C16=O17  1.206
C16-C4   1.517
C15:C8   1.398

angle      value (degrees)
C1-P2-C3   99.3
C1-P2-C4   99.3
C3-P2-C4   98.8
P2-C4-C5   111.4
P2-C4-C16  107.4
C5-C4-C16  103.8
C4-C5-C6   104.1
C5-C6-C7   104.1
C6-C7-C8   116.0
C6-C7-C16  103.9
C8-C7-C16  113.4
C7-C8-C9   121.1
C7-C8-C15  120.0
C9-C8-C15  119.0

### CP(C)[C@@H]1CC[C@@H](c2ccc([N+](=O)[O-])cc2)C1=O

bond     length (Å)
C1-P2    1.832
P2-C3    1.837
P2-C4    1.855
C4-C5    1.534
C5-C6    1.533
C6-C7    1.526
C7-C8    1.500
C8:C9    1.399
C9:C10   1.386
C10:C11  1.387
C11-N12  1.467
N12=O13  1.222
N12-O14  1.223
C11:C15  1.384
C15:C16  1.390
C7-C17   1.537
C17=O18  1.205
C17-C4   1.522
C16:C8   1.394

angle      value (degrees)
C1-P2-C3   99.2
C1-P2-C4   100.1
C3-P2-C4   98.2
P2-C4-C5   113.5
P2-C4-C17  111.2
C5-C4-C17  104.6
C4-C5-C6   104.5
C5-C6-C7   103.2
C6-C7-C8   119.0
C6-C7-C17  102.5
C8-C7-C17  114.1
C7-C8-C9   119.1
C7-C8-C16  121.9
C9-C8-C16  118.9

### CP(C)[C@@H]1CC[C@@H](c2cccs2)C1=O

bond     length (Å)
C1-P2    1.838
P2-C3    1.832
P2-C4    1.867
C4-C5    1.535
C5-C6    1.533
C6-C7    1.530
C7-C8    1.510
C8:C9    1.369
C9:C10   1.422
C10:C11  1.364
C11:S12  1.712
C7-C13   1.531
C13=O14  1.208
C13-C4   1.520
S12:C8   1.725

angle      value (degrees)
C1-P2-C3   98.9
C1-P2-C4   98.5
C3-P2-C4   99.7
P2-C4-C5   111.1
P2-C4-C13  108.7
C5-C4-C13  104.0
C4-C5-C6   103.7
C5-C6-C7   103.8
C6-C7-C8   113.5
C6-C7-C13  102.9
C8-C7-C13  107.8
C7-C8-C9   128.3
C7-C8-S12  121.1
C9-C8-S12  110.6

### CP(C)[C@@H]1CC[C@H](c2cccs2)C1=O

bond     length (Å)
C1-P2    1.834
P2-C3    1.837
P2-C4    1.862
C4-C5    1.536
C5-C6    1.535
C6-C7    1.529
C7-C8    1.507
C8:C9    1.369
C9:C10   1.420
C10:C11  1.366
C11:S12  1.711
C7-C13   1.537
C13=O14  1.208
C13-C4   1.520
S12:C8   1.723

angle      value (degrees)
C1-P2-C3   99.3
C1-P2-C4   101.0
C3-P2-C4   101.4
P2-C4-C5   112.2
P2-C4-C13  116.5
C5-C4-C13  105.0
C4-C5-C6   104.9
C5-C6-C7   104.7
C6-C7-C8   115.1
C6-C7-C13  102.7
C8-C7-C13  108.2
C7-C8-C9   126.6
C7-C8-S12  122.7
C9-C8-S12  110.6

### CP(C)[C@@H]1CC[C@@H](c2ccncc2)C1=O

bond     length (Å)
C1-P2    1.840
P2-C3    1.832
P2-C4    1.861
C4-C5    1.538
C5-C6    1.532
C6-C7    1.533
C7-C8    1.495
C8:C9    1.393
C9:C10   1.388
C10:N11  1.337
N11:C12  1.334
C12:C13  1.390
C7-C14   1.531
C14=O15  1.207
C14-C4   1.518
C13:C8   1.390

angle      value (degrees)
C1-P2-C3   99.1
C1-P2-C4   100.6
C3-P2-C4   101.3
P2-C4-C5   111.8
P2-C4-C14  114.8
C5-C4-C14  105.0
C4-C5-C6   105.0
C5-C6-C7   103.4
C6-C7-C8   116.0
C6-C7-C14  101.8
C8-C7-C14  115.3
C7-C8-C9   121.6
C7-C8-C13  121.2
C9-C8-C13  117.1

### CS(=O)(=O)[C@@H]1CC[C@H](C(=O)O)C1=O

bond     length (Å)
C1-S2    1.761
S2=O3    1.435
S2=O4    1.431
S2-C5    1.800
C5-C6    1.534
C6-C7    1.536
C7-C8    1.526
C8-C9    1.523
C9=O10   1.197
C9-O11   1.338
C8-C12   1.516
C12=O13  1.212
C12-C5   1.521

angle      value (degrees)
C1-S2-O3   108.7
C1-S2-O4   108.6
C1-S2-C5   104.0
O3-S2-O4   120.2
O3-S2-C5   106.9
O4-S2-C5   107.3
S2-C5-C6   109.6
S2-C5-C12  108.9
C6-C5-C12  104.7
C5-C6-C7   105.0
C6-C7-C8   104.2
C7-C8-C9   115.2
C7-C8-C12  105.2
C9-C8-C12  115.5